One bond to hydrogen stretched or pressed, computed positions (bohr) and forces (hartree/bohr, ±0.00018). Atoms in the order of the SMILES, hydrogens last

molecule                               bond     relaxed length (bohr)  length (bohr)  force on H, away from its neighbour (hartree/bohr)  energy above the relaxed shape (hartree)
C[S@@](=O)CNC(=O)[C@@H](N)[Si](C)(C)C  C12–H28  2.060                  2.265          -0.0517                                             0.0059
C=C(/C=C\C#N)Cc1ccccc1                 C10–H21  2.043                  1.798          0.1294                                              0.0139

**C[S@@](=O)CNC(=O)[C@@H](N)[Si](C)(C)C**

atom  x (bohr)  y (bohr)  z (bohr)  Fx (hartree/bohr)  Fy (hartree/bohr)  Fz (hartree/bohr)
C1    0.115     6.118     1.145     -0.0007            0.0001             -0.0002
S2    2.084     6.827     -1.512    0.0001             -0.0002            0.0002
O3    4.567     5.609     -1.035    0.0000             0.0000             -0.0001
C4    0.469     4.771     -3.768    0.0001             0.0000             -0.0004
N5    0.745     2.158     -3.180    0.0000             -0.0001            -0.0001
C6    -1.201    0.742     -2.291    0.0002             -0.0002            0.0000
O7    -3.288    1.620     -1.819    -0.0002            0.0004             -0.0003
C8    -0.613    -2.031    -1.933    0.0004             -0.0003            0.0000
N9    1.791     -2.734    -3.125    -0.0004            0.0006             0.0001
Si10  -0.629    -2.898    1.570     -0.0003            0.0015             -0.0001
C11   1.559     -0.811    3.382     0.0004             -0.0001            -0.0001
C12   -3.919    -2.659    2.775     -0.0168            0.0428             -0.0083
C13   0.517     -6.240    1.760     -0.0006            -0.0001            -0.0007
H14   -1.787    6.820     0.789     0.0004             -0.0002            0.0001
H15   0.950     7.069     2.761     0.0001             0.0001             0.0002
H16   0.097     4.086     1.435     0.0000             0.0000             0.0000
H17   1.347     5.205     -5.580    -0.0001            0.0001             0.0003
H18   -1.529    5.263     -3.800    0.0001             0.0001             0.0000
H19   2.437     1.297     -3.350    -0.0001            0.0001             0.0001
H20   -2.251    -3.021    -2.729    0.0000             0.0000             -0.0001
H21   2.479     -4.357    -2.397    0.0002             -0.0004            0.0002
H22   1.569     -3.020    -5.002    -0.0001            0.0000             -0.0003
H23   2.139     -1.751    5.124     0.0000             0.0000             0.0001
H24   3.261     -0.361    2.310     0.0000             0.0000             -0.0001
H25   0.657     0.961     3.915     -0.0002            0.0002             0.0000
H26   -5.153    -4.033    1.860     -0.0011            0.0013             -0.0005
H27   -3.979    -3.003    4.808     -0.0007            0.0014             0.0000
H28   -4.757    -0.596    2.361     0.0191             -0.0471            0.0092
H29   0.245     -6.955    3.673     0.0001             -0.0002            0.0004
H30   -0.525    -7.478    0.479     0.0002             0.0002             0.0003
H31   2.527     -6.409    1.331     -0.0001            0.0000             0.0001

**C=C(/C=C\C#N)Cc1ccccc1**

atom  x (bohr)  y (bohr)  z (bohr)  Fx (hartree/bohr)  Fy (hartree/bohr)  Fz (hartree/bohr)
C1    -0.418    3.925     -0.316    -0.0001            0.0005             0.0001
C2    -0.342    2.119     -2.098    0.0000             -0.0006            0.0000
C3    -0.579    2.922     -4.726    -0.0001            0.0008             0.0004
C4    -0.574    1.545     -6.865    0.0001             -0.0001            -0.0004
C5    -0.320    -1.134    -7.057    -0.0002            0.0012             0.0001
N6    -0.125    -3.296    -7.343    0.0001             -0.0013            -0.0002
C7    -0.029    -0.653    -1.483    0.0005             0.0000             -0.0001
C8    0.200     -1.206    1.293     0.0003             0.0001             -0.0006
C9    2.556     -1.215    2.469     -0.0023            -0.0001            -0.0002
C10   2.768     -1.670    5.049     -0.1130            0.0006             -0.0544
C11   0.614     -2.121    6.486     -0.0013            0.0002             -0.0019
C12   -1.745    -2.123    5.329     -0.0004            0.0000             0.0008
C13   -1.946    -1.668    2.749     0.0006             0.0000             0.0001
H14   -0.646    5.886     -0.841    0.0000             0.0000             0.0000
H15   -0.258    3.483     1.669     0.0000             -0.0001            -0.0001
H16   -0.793    4.943     -4.980    0.0000             -0.0002            -0.0001
H17   -0.776    2.505     -8.656    0.0000             -0.0001            0.0001
H18   1.636     -1.369    -2.471    -0.0003            0.0001             0.0002
H19   -1.630    -1.691    -2.266    -0.0002            -0.0001            -0.0001
H20   4.236     -0.866    1.353     -0.0001            -0.0001            0.0002
H21   4.389     -1.676    5.826     0.1166             -0.0005            0.0560
H22   0.775     -2.479    8.490     0.0001             -0.0001            0.0003
H23   -3.426    -2.484    6.432     -0.0002            -0.0001            -0.0001
H24   -3.784    -1.675    1.852     -0.0004            0.0001             -0.0002